## Vibrations (calculated, isolated molecules, harmonic)

### C#CC[C@H]1CC[C@@H](P(C)C)CC1, C11H19P

Vibrational wavenumbers, cm⁻¹: 40, 45, 76, 136, 145, 165, 195, 218, 224, 255, 288, 306, 310, 335, 350, 394, 437, 449, 523, 608, 641, 648, 689, 726, 758, 794, 803, 824, 867, 877, 908, 912, 940, 945, 961, 964, 999, 1034, 1062, 1095, 1110, 1121, 1165, 1197, 1205, 1239, 1286, 1303, 1310, 1312, 1328, 1329, 1369, 1372, 1377, 1385, 1397, 1406, 1466, 1471, 1476, 1479, 1485, 1487, 1496, 1498, 1508, 2172, 2975, 3019, 3020, 3022, 3022, 3024, 3027, 3043, 3045, 3065, 3076, 3077, 3082, 3089, 3109, 3110, 3129, 3130, 3463
Zero-point energy: 7.453 eV
Entropy at 298.15 K (vibrations below 60 cm^-1 counted as 60): 486.8 J/(mol K)
Rotational constants (GHz): 1.708, 0.397, 0.362

### CS(=O)(=O)[C@@H](O)C(=O)OCC=O, C5H8O6S

Vibrational wavenumbers, cm⁻¹: 30, 47, 62, 104, 125, 153, 176, 208, 227, 261, 304, 318, 356, 367, 442, 469, 489, 531, 618, 693, 753, 772, 810, 834, 874, 943, 973, 982, 1086, 1114, 1141, 1183, 1218, 1278, 1300, 1332, 1350, 1385, 1395, 1406, 1450, 1455, 1466, 1469, 1793, 1812, 2951, 3068, 3070, 3098, 3132, 3170, 3196, 3704
Zero-point energy: 3.902 eV
Entropy at 298.15 K (vibrations below 60 cm^-1 counted as 60): 474.5 J/(mol K)
Rotational constants (GHz): 1.765, 0.505, 0.459